Conformers of O=C(O)NC(=O)c1nncc(OC(F)(F)F)n1, calculated (isolated molecules, atoms numbered as in the SMILES, hydrogens last, machine-learned potential, ±0.4 kJ/mol):

conformer: shape, relative energy (kJ/mol)
1: O1-C2-O3-H18 180°; O1-C2-N4-C5 -180°; C2-N4-C5-O6 0°; N4-C5-C7-N8 0°; C10-C11-O12-C13 -180°; hydrogen bond O3-H···O6 1.73 Å, 0.0
2: O1-C2-O3-H18 180°; O1-C2-N4-C5 -180°; C2-N4-C5-O6 0°; N4-C5-C7-N8 -180°; C10-C11-O12-C13 180°; hydrogen bond O3-H···O6 1.72 Å, 7.5
3: O1-C2-O3-H18 180°; O1-C2-N4-C5 180°; C2-N4-C5-O6 0°; N4-C5-C7-N8 0°; C10-C11-O12-C13 0°; hydrogen bond O3-H···O6 1.73 Å, 9.0
4: O1-C2-O3-H18 -180°; O1-C2-N4-C5 -180°; C2-N4-C5-O6 0°; N4-C5-C7-N8 -180°; C10-C11-O12-C13 0°; hydrogen bond O3-H···O6 1.72 Å, 14.9
5: O1-C2-O3-H18 0°; O1-C2-N4-C5 -179°; C2-N4-C5-O6 0°; N4-C5-C7-N8 0°; C10-C11-O12-C13 180°, 20.7